**Bond dissociation enthalpy by substituent, computed (isolated molecules, 298.15 K, ±2 kJ/mol)**

substituent,molecule,product,bond dissociation enthalpy (kJ/mol)
acetyl,CC(=O)CC#CCC(F)(F)F,[CH2]C(C)=O + [C]#CCC(F)(F)F,499.5
bromo,FC(F)(F)CC#CCBr,[C]#CCC(F)(F)F + [CH2]Br,512.9
carbamoyl,NC(=O)CC#CCC(F)(F)F,[CH2]C(N)=O + [C]#CCC(F)(F)F,515.8
methoxycarbonyl,COC(=O)CC#CCC(F)(F)F,[CH2]C(=O)OC + [C]#CCC(F)(F)F,501.1
methyl,CCC#CCC(F)(F)F,[CH2]C + [C]#CCC(F)(F)F,525.4
acetamido,CC(=O)NCC#CCC(F)(F)F,[CH2]NC(C)=O + [C]#CCC(F)(F)F,490.5
fluoro,FCC#CCC(F)(F)F,[CH2]F + [C]#CCC(F)(F)F,518.0
ethyl,CCCC#CCC(F)(F)F,[CH2]CC + [C]#CCC(F)(F)F,528.8

substituent,molecule,product,bond dissociation enthalpy (kJ/mol)
H,FCCc1ccc(F)cc1,FC[CH]c1ccc(F)cc1 + [H],375.2
aminomethyl,NCC(F)Cc1ccc(F)cc1,NCC(F)[CH]c1ccc(F)cc1 + [H],374.4
carboxy,O=C(O)C(F)Cc1ccc(F)cc1,O=C(O)C(F)[CH]c1ccc(F)cc1 + [H],382.0
allyl,C=CCC(F)Cc1ccc(F)cc1,C=CCC(F)[CH]c1ccc(F)cc1 + [H],377.7
mercapto,Fc1ccc(CC(F)S)cc1,Fc1ccc([CH]C(F)S)cc1 + [H],376.1
chloro,Fc1ccc(CC(F)Cl)cc1,Fc1ccc([CH]C(F)Cl)cc1 + [H],376.1

substituent,molecule,product,bond dissociation enthalpy (kJ/mol)
H,OCCCCc1ccccc1,[OH] + [CH2]CCCc1ccccc1,393.3
trimethylsilyl,C[Si](C)(C)C(CO)CCc1ccccc1,[CH2]C(CCc1ccccc1)[Si](C)(C)C + [OH],379.6
hydroxymethyl,OCC(CO)CCc1ccccc1,[OH] + [CH2]C(CO)CCc1ccccc1,398.1
hydroxy,OCC(O)CCc1ccccc1,[OH] + [CH2]C(O)CCc1ccccc1,402.1
chloro,OCC(Cl)CCc1ccccc1,[OH] + [CH2]C(Cl)CCc1ccccc1,397.8
methyl,CC(CO)CCc1ccccc1,[CH2]C(C)CCc1ccccc1 + [OH],394.3
trifluoromethyl,OCC(CCc1ccccc1)C(F)(F)F,[OH] + [CH2]C(CCc1ccccc1)C(F)(F)F,392.6
cyanomethyl,N#CCC(CO)CCc1ccccc1,[CH2]C(CC#N)CCc1ccccc1 + [OH],398.3